Distorted molecules: calculated positions (nm) and forces (kJ/mol/nm, ±9); atoms in the order of the SMILES, hydrogens last

**C#CCOC(=N)CNC(C)=O**

Energy above the relaxed shape: 55.8 kJ/mol

atom x y z Fx Fy Fz
C1 0.5278 0.0288 0.0050 0 5 5
C2 0.4185 -0.0211 0.0107 37 6 -11
C3 0.2879 -0.0852 0.0184 17 -3 -31
O4 0.1886 0.0117 -0.0171 113 -91 -26
C5 0.0621 -0.0334 -0.0108 -198 1111 676
N6 0.0345 -0.1524 0.0216 -91 74 -327
C7 -0.0315 0.0881 -0.0381 -488 -6324 -6928
N8 -0.1695 0.0369 -0.0563 567 940 1173
C9 -0.2587 0.0622 0.0442 -213 -138 -166
C10 -0.4013 0.0226 0.0155 -9 -33 61
O11 -0.2251 0.1143 0.1488 5 8 4
H12 0.6240 0.0736 0.0004 -15 -7 -2
H13 0.2682 -0.1222 0.1190 -11 8 9
H14 0.2818 -0.1700 -0.0496 6 -17 -5
H15 -0.0663 -0.1647 0.0213 -27 21 82
H16 -0.0255 0.1556 0.0297 242 4203 4233
H17 0.0006 0.1223 -0.1415 -193 114 1377
H18 -0.2034 -0.0019 -0.1423 278 116 -104
H19 -0.4588 0.1129 -0.0042 -6 10 -4
H20 -0.4106 -0.0444 -0.0697 -3 0 -7
H21 -0.4427 -0.0248 0.1040 -10 0 -8

**C=C(/C=C/CC)OC(C)=O**

Energy above the relaxed shape: 279.1 kJ/mol

atom x y z Fx Fy Fz
C1 -0.2417 -0.1129 0.0492 -1604 -184 1254
C2 -0.1346 -0.0309 0.0428 -4233 603 -1115
C3 -0.0021 -0.0657 0.0655 1210 -1941 -63
C4 0.1018 0.0131 0.0311 171 -3382 1995
C5 0.2456 -0.0233 0.0503 -1302 -4435 -4238
C6 0.2790 -0.1717 0.1031 -1052 862 -3240
O7 -0.1722 0.0963 -0.0039 1392 -416 -959
C8 -0.1621 0.1126 -0.1435 -1898 3946 4399
C9 -0.1822 0.2519 -0.1715 -634 4414 7892
O10 -0.1444 0.0405 -0.2294 1343 -5322 -3324
H11 -0.2291 -0.2128 0.0879 187 -229 -61
H12 -0.3541 -0.0823 0.0474 2401 -135 -471
H13 -0.0052 -0.1750 0.0964 1025 1458 -177
H14 0.0732 0.1061 0.0015 -223 2601 -951
H15 0.2929 -0.0086 -0.0506 134 122 1179
H16 0.2863 0.0241 0.1246 2356 3758 3418
H17 0.2383 -0.2495 0.0372 250 245 -177
H18 0.3839 -0.1888 0.1140 573 181 121
H19 0.2275 -0.1869 0.1903 -888 -192 2406
H20 -0.1777 0.2769 -0.2651 -285 1055 -5089
H21 -0.2743 0.3156 -0.1060 2360 -2232 -2044
H22 -0.0913 0.3058 -0.1218 -1281 -775 -756

**CS(=O)(=O)/C=C/C(=O)OCc1ccc(F)cc1**

Energy above the relaxed shape: 91.9 kJ/mol

atom x y z Fx Fy Fz
C1 -0.4494 0.1207 0.1829 1400 -2200 -6603
S2 -0.3258 0.2380 0.1850 343 1003 901
O3 -0.3308 0.3251 0.0713 -118 -337 73
O4 -0.3391 0.2901 0.3176 519 623 352
C5 -0.1746 0.1481 0.1793 -137 -141 -127
C6 -0.0878 0.1694 0.0809 -38 41 -19
C7 0.0424 0.0978 0.0805 38 30 12
O8 0.0777 0.0189 0.1646 -3 -6 1
O9 0.1149 0.1336 -0.0262 -3 -12 7
C10 0.2430 0.0672 -0.0390 13 18 15
C11 0.2286 -0.0683 -0.1011 -8 -22 -7
C12 0.2085 -0.0802 -0.2386 9 -6 11
C13 0.1932 -0.2048 -0.2979 -11 6 -35
C14 0.1987 -0.3170 -0.2171 0 3 3
F15 0.1842 -0.4378 -0.2735 0 -8 -7
C16 0.2187 -0.3092 -0.0805 7 5 7
C17 0.2332 -0.1836 -0.0229 0 17 17
H18 -0.4359 0.0376 0.2416 183 -1310 1900
H19 -0.4357 0.0681 0.0644 -346 1300 2990
H20 -0.5434 0.1618 0.1722 -1829 1039 486
H21 -0.1547 0.0805 0.2613 -4 0 18
H22 -0.1096 0.2388 0.0008 0 -31 13
H23 0.3003 0.1340 -0.1028 -4 -8 4
H24 0.2892 0.0611 0.0593 -8 -4 -19
H25 0.2050 0.0088 -0.3000 -2 11 -9
H26 0.1777 -0.2159 -0.4042 7 1 24
H27 0.2224 -0.3995 -0.0216 -4 -6 3
H28 0.2469 -0.1745 0.0840 -3 -6 -10

**O=C1OC[C@@H](CO)[C@@H]1OC(F)(F)F**

Energy above the relaxed shape: 100.7 kJ/mol

atom x y z Fx Fy Fz
O1 0.1100 -0.2126 -0.2019 1033 186 -15
C2 0.1211 -0.1132 -0.1371 -1566 1243 310
O3 0.2193 -0.0179 -0.1384 -689 -286 23
C4 0.1864 0.0924 -0.0460 -516 -1293 790
C5 0.0783 0.0328 0.0574 -192 1802 -5860
C6 -0.0080 0.1389 0.1121 -1380 1142 1399
O7 -0.0741 0.2208 0.0119 4699 -4228 -2094
C8 0.0078 -0.0628 -0.0436 237 1869 396
O9 -0.0479 -0.1663 0.0288 -2864 -2190 613
C10 -0.1844 -0.1907 0.0075 440 2846 -229
F11 -0.2295 -0.2904 0.0751 541 -760 447
F12 -0.2132 -0.2038 -0.1202 241 -508 -415
F13 -0.2610 -0.0802 0.0456 1040 -780 43
H14 0.1505 0.1821 -0.0987 27 -617 33
H15 0.2792 0.1106 0.0041 442 408 214
H16 0.1230 -0.0224 0.1296 1324 -1482 2160
H17 -0.0808 0.0856 0.1781 133 665 -403
H18 0.0521 0.2065 0.1756 -180 -303 -89
H19 -0.1374 0.2708 0.0464 -3814 2872 2467
H20 -0.0721 -0.0046 -0.0983 1043 -587 209